# Isomers, calculated (isolated molecules, 298.15 K)

## C9H14O (±0.2 kcal/mol)

isomer: ΔH relative to the lowest isomer listed (kcal/mol)
C=C(/C=C/OC)C1CCC1: 0.0
C=C(/C=C\OC)C1CCC1: 2.5

## C6H8N2O4 (±0.5 kcal/mol)

N#CCCOC(=O)OCC(N)=O: 0.0
CC(=O)OCNC(=O)OCC#N: 1.4
CC(=O)OCOC(=O)NCC#N: 2.1
COC(=O)COC(=O)NCC#N: 8.4
CC(=O)O[C@@H](N)C(=O)OCC#N: 11.3
CC(=O)OCOC(=O)[C@@H](N)C#N: 12.2
COC(=O)COC(=O)[C@@H](N)C#N: 18.2
COC(=O)[C@@H](N)C(=O)OCC#N: 18.7

## C14H21FN2O2 (±0.3 kcal/mol)

CCN1CC[C@@H](Oc2ccccc2NO)C[C@@H](F)C1: 0.0
CCN1CC[C@@H](Oc2ccccc2NO)C[C@H](F)C1: 0.5